Distorted molecules, calculated forces (kcal/mol/Å, ±0.2) and positions (Å). Atoms in the order of the SMILES, hydrogens last

CC(=O)/C=C(\C)[SiH3]

Energy above the relaxed shape: 33.6 kcal/mol

C1: force (-48.9, -99.2, -51.0); at (-1.351, 2.542, 0.896)
C2: force (58.5, -18.5, 35.5); at (-0.346, 1.411, 0.856)
O3: force (-33.7, 10.3, -26.5); at (0.496, 1.287, 1.768)
C4: force (-26.1, 41.1, 35.4); at (-0.255, 0.423, -0.312)
C5: force (-30.9, 9.7, 11.4); at (0.467, -0.713, -0.259)
C6: force (79.6, -68.2, -133.5); at (1.253, -1.207, 0.915)
Si7: force (72.2, -3.8, -67.3); at (0.155, -1.753, -1.713)
H8: force (-6.0, 23.2, 2.2); at (-1.240, 3.011, -0.067)
H9: force (13.6, 38.6, 36.2); at (-1.345, 3.034, 1.797)
H10: force (37.6, 24.6, -6.8); at (-2.390, 1.990, 0.888)
H11: force (11.2, -11.8, -8.9); at (-0.967, 0.708, -1.088)
H12: force (-19.4, -3.8, 12.4); at (2.304, -0.847, 0.711)
H13: force (-10.3, 38.6, 18.1); at (1.387, -2.348, 0.758)
H14: force (-34.6, 28.3, 95.9); at (0.974, -0.916, 1.810)
H15: force (-14.6, -28.5, 17.1); at (-0.308, -3.078, -1.601)
H16: force (-9.5, 9.9, 1.0); at (-0.642, -1.119, -2.752)
H17: force (-38.7, 9.5, 28.6); at (1.583, -2.024, -2.546)

O=[N+]([O-])[C@@H]1CC[C@H]([SiH3])CC1

Energy above the relaxed shape: 13.7 kcal/mol

O1: force (41.2, 22.6, 53.7); at (-2.691, -1.200, -2.391)
N2: force (-39.5, -30.7, -86.1); at (-1.958, -0.859, -1.380)
O3: force (-6.1, 0.7, 28.5); at (-2.292, -1.025, -0.243)
C4: force (-10.1, 9.9, -13.1); at (-0.613, -0.299, -1.692)
C5: force (7.9, 21.8, 33.7); at (0.464, -1.217, -1.149)
C6: force (5.8, 43.4, -38.5); at (0.667, -1.092, 0.398)
C7: force (-59.1, -13.1, 31.1); at (0.893, 0.399, 0.792)
Si8: force (10.8, -22.9, -43.7); at (1.145, 0.567, 2.698)
C9: force (19.8, -38.2, -23.9); at (-0.356, 1.269, 0.360)
C10: force (82.8, -39.9, 29.0); at (-0.583, 1.158, -1.181)
H11: force (-4.9, -0.9, 10.6); at (-0.565, -0.295, -2.791)
H12: force (-5.5, -10.9, -9.6); at (0.296, -2.248, -1.393)
H13: force (4.5, -3.1, -1.5); at (1.379, -0.882, -1.633)
H14: force (-14.1, -12.8, 13.9); at (-0.195, -1.461, 0.893)
H15: force (13.9, -18.0, 10.7); at (1.551, -1.631, 0.632)
H16: force (34.2, 14.5, -19.8); at (1.746, 0.763, 0.309)
H17: force (-15.2, -4.8, 10.9); at (-0.024, 0.059, 3.356)
H18: force (0.8, 1.9, 4.6); at (2.317, -0.262, 3.046)
H19: force (4.3, 24.8, 10.5); at (1.364, 1.945, 2.967)
H20: force (-1.9, 19.3, 9.2); at (-0.168, 2.293, 0.580)
H21: force (-1.5, 6.4, 2.0); at (-1.231, 0.885, 0.881)
H22: force (-53.9, 31.6, -20.6); at (-1.415, 1.659, -1.486)
H23: force (-14.5, -1.6, 8.3); at (0.309, 1.594, -1.693)